## Enthalpies of isomers of C5H9NO3S, calculated (isolated molecules, 298.15 K, from a machine-learned potential, ±0.009 eV)

isomer	relative enthalpy (eV)
CS[C@H](N[C@H]1CO1)C(=O)O	0.000
CS[C@H](N[C@@H]1CO1)C(=O)O	0.088